## Conformers, computed (isolated molecules, atoms numbered as in the SMILES, hydrogens last, ±0.4 kJ/mol)

### C1CC[C@H]2C[C@H]3CCNC[C@H]3N[C@@H]2CC1

conformer: shape, energy above the lowest (kJ/mol)
- 1: C3 on C4 equatorial; C7 on C6 equatorial; C10 on C11 axial; C14 on C13 equatorial; C5 on C6 axial; N12 on C11 equatorial, 0.0
- 2: differs in other angles, 28.6
- 3: differs in other angles, 29.0
- 4: differs in other angles, 31.0

### COC/C=N\CC(C)(C)C

- 1: C1-O2-C3-C4 178°; O2-C3-C4-N5 179°; C4-N5-C6-C7 154°; N5-C6-C7-C8 60°, 0.0
- 2: C1-O2-C3-C4 178°; O2-C3-C4-N5 179°; C4-N5-C6-C7 124°; N5-C6-C7-C8 -63°, 0.9
- 3: C1-O2-C3-C4 77°; O2-C3-C4-N5 -175°; C4-N5-C6-C7 -164°; N5-C6-C7-C8 -61°, 2.7
- 4: C1-O2-C3-C4 -74°; O2-C3-C4-N5 163°; C4-N5-C6-C7 -125°; N5-C6-C7-C8 -180°, 3.9

### CS/C=C/C(=O)O

- 1: C1-S2-C3-C4 180°; C3-C4-C5-O6 0°; C4-C5-O7-H13 180°, 0.0
- 2: C1-S2-C3-C4 179°; C3-C4-C5-O6 180°; C4-C5-O7-H13 180°, 2.4
- 3: C1-S2-C3-C4 179°; C3-C4-C5-O6 0°; C4-C5-O7-H13 0°, 21.6

13
CS/C=C/C(=O)O conformer 1, 0.0 kJ/mol
C 1.874 -1.295 -1.711
S 0.947 -1.710 -0.223
C 0.089 -0.230 0.021
C -0.768 -0.009 1.027
C -1.429 1.298 1.117
O -1.281 2.226 0.360
O -2.258 1.361 2.182
H 2.538 -0.455 -1.528
H 1.200 -1.075 -2.534
H 2.467 -2.171 -1.960
H 0.264 0.566 -0.695
H -0.996 -0.749 1.780
H -2.644 2.245 2.164

13
CS/C=C/C(=O)O conformer 2, 2.4 kJ/mol
C 1.788 -0.888 -1.885
S 0.686 -1.701 -0.713
C -0.029 -0.314 0.039
C -0.957 -0.387 1.005
C -1.544 0.803 1.623
O -2.382 0.774 2.491
O -1.063 1.970 1.130
H 1.222 -0.278 -2.583
H 2.294 -1.679 -2.431
H 2.527 -0.286 -1.363
H 0.311 0.652 -0.311
H -1.326 -1.329 1.385
H -1.527 2.663 1.615

13
CS/C=C/C(=O)O conformer 3, 21.6 kJ/mol
C 1.326 2.386 -0.637
S 1.626 0.609 -0.671
C 0.122 0.038 -0.041
C -0.189 -1.255 0.130
C -1.517 -1.597 0.681
O -2.355 -0.796 0.995
O -1.764 -2.922 0.826
H 1.159 2.728 0.380
H 0.482 2.643 -1.271
H 2.224 2.856 -1.030
H -0.617 0.782 0.234
H 0.507 -2.043 -0.128
H -1.004 -3.429 0.530

### CS/C=C\C(=O)O

- 1: C1-S2-C3-C4 180°; C3-C4-C5-O6 0°; C4-C5-O7-H13 -180°, 0.0
- 2: C1-S2-C3-C4 -180°; C3-C4-C5-O6 -179°; C4-C5-O7-H13 -180°, 7.3
- 3: C1-S2-C3-C4 22°; C3-C4-C5-O6 19°; C4-C5-O7-H13 -176°, 15.8
- 4: C1-S2-C3-C4 143°; C3-C4-C5-O6 169°; C4-C5-O7-H13 1°, 24.0

13
CS/C=C\C(=O)O conformer 1, 0.0 kJ/mol
C -1.966 -0.965 1.607
S -1.039 0.372 0.821
C 0.102 -0.592 -0.048
C 1.083 -0.143 -0.853
C 1.287 1.283 -1.080
O 0.626 2.167 -0.584
O 2.314 1.531 -1.923
H -2.747 -0.490 2.195
H -1.329 -1.545 2.269
H -2.428 -1.609 0.863
H -0.008 -1.660 0.087
H 1.740 -0.841 -1.348
H 2.364 2.491 -2.005

13
CS/C=C\C(=O)O conformer 2, 7.3 kJ/mol
C -2.269 0.512 -1.196
S -1.212 0.266 0.246
C 0.280 -0.044 -0.579
C 1.491 -0.320 -0.061
C 1.837 -0.425 1.357
O 2.945 -0.666 1.772
O 0.785 -0.222 2.181
H -1.926 1.356 -1.790
H -2.312 -0.388 -1.803
H -3.263 0.729 -0.814
H 0.198 -0.001 -1.658
H 2.319 -0.485 -0.733
H 1.127 -0.313 3.078

13
CS/C=C\C(=O)O conformer 3, 15.8 kJ/mol
C 0.738 -0.705 -1.741
S 1.866 0.438 -0.934
C 0.968 1.229 0.310
C -0.152 0.936 0.997
C -0.863 -0.344 1.043
O -0.430 -1.433 0.748
O -2.107 -0.186 1.552
H -0.229 -0.226 -1.874
H 1.184 -0.893 -2.714
H 0.622 -1.624 -1.180
H 1.435 2.182 0.533
H -0.548 1.699 1.652
H -2.483 -1.073 1.609

13
CS/C=C\C(=O)O conformer 4, 24.0 kJ/mol
C -1.095 1.297 1.732
S -1.276 0.186 0.323
C 0.184 0.599 -0.551
C 0.974 -0.241 -1.234
C 0.908 -1.723 -1.350
O 1.572 -2.302 -2.168
O 0.119 -2.405 -0.504
H -0.254 1.003 2.352
H -2.015 1.227 2.305
H -0.969 2.318 1.381
H 0.408 1.659 -0.572
H 1.787 0.179 -1.810
H -0.344 -1.798 0.096

### NNc1cnsc1/C=N/O

- 1: H11-N1-N2-C3 144°; N1-N2-C3-C4 -26°; S6-C7-C8-N9 -179°; C8-N9-O10-H16 -178°; hydrogen bond N2-H···N9 2.15 Å, 0.0
- 2: H11-N1-N2-C3 36°; N1-N2-C3-C4 28°; S6-C7-C8-N9 179°; C8-N9-O10-H16 178°; hydrogen bond N2-H···N9 2.17 Å, 1.4
- 3: H11-N1-N2-C3 -35°; N1-N2-C3-C4 131°; S6-C7-C8-N9 171°; C8-N9-O10-H16 177°; hydrogen bond N1-H···N9 2.13 Å, 13.5
- 4: H11-N1-N2-C3 -89°; N1-N2-C3-C4 149°; S6-C7-C8-N9 -1°; C8-N9-O10-H16 -180°, 15.4
- 5: H11-N1-N2-C3 -94°; N1-N2-C3-C4 -138°; S6-C7-C8-N9 9°; C8-N9-O10-H16 -180°, 17.7

16
NNc1cnsc1/C=N/O conformer 1, 0.0 kJ/mol
N 0.661 -2.244 -0.974
N 0.077 -0.967 -0.817
C -0.299 -0.645 0.470
C -0.640 -1.584 1.482
N -1.047 -1.082 2.631
S -1.044 0.555 2.559
C -0.467 0.645 0.944
C -0.201 1.893 0.276
N 0.213 1.903 -0.940
O 0.435 3.220 -1.360
H 0.365 -2.615 -1.865
H 1.671 -2.174 -0.974
H 0.495 -0.197 -1.322
H -0.580 -2.653 1.358
H -0.340 2.832 0.807
H 0.700 3.112 -2.276

16
NNc1cnsc1/C=N/O conformer 2, 1.4 kJ/mol
N -0.602 -0.533 2.439
N -0.710 -0.298 1.053
C 0.333 -0.651 0.223
C 1.266 -1.695 0.476
N 2.167 -1.922 -0.461
S 1.938 -0.890 -1.708
C 0.600 -0.076 -1.011
C -0.062 1.032 -1.653
N -1.071 1.590 -1.090
O -1.529 2.655 -1.870
H 0.351 -0.381 2.753
H -0.849 -1.494 2.627
H -1.126 0.595 0.838
H 1.281 -2.306 1.367
H 0.301 1.400 -2.608
H -2.288 2.973 -1.374

16
NNc1cnsc1/C=N/O conformer 3, 13.5 kJ/mol
N -0.895 0.475 1.838
N -1.171 -0.609 0.962
C -0.148 -1.086 0.150
C 0.174 -2.467 0.036
N 1.141 -2.792 -0.796
S 1.733 -1.434 -1.490
C 0.668 -0.346 -0.692
C 0.685 1.051 -1.067
N -0.191 1.887 -0.644
O 0.050 3.147 -1.200
H 0.057 0.392 2.182
H -0.929 1.314 1.270
H -1.624 -1.344 1.479
H -0.324 -3.251 0.592
H 1.448 1.388 -1.764
H -0.674 3.674 -0.855

16
NNc1cnsc1/C=N/O conformer 4, 15.4 kJ/mol
N -1.482 -0.825 -1.301
N -1.029 -1.510 -0.145
C -0.331 -0.726 0.778
C -0.371 -1.018 2.171
N 0.374 -0.274 2.955
S 1.174 0.842 2.053
C 0.525 0.331 0.543
C 0.914 0.953 -0.707
N 1.749 1.923 -0.670
O 2.012 2.389 -1.960
H -2.402 -0.426 -1.148
H -1.543 -1.497 -2.052
H -1.752 -2.047 0.313
H -0.971 -1.807 2.608
H 0.495 0.593 -1.638
H 2.638 3.099 -1.803

### NNc1cnsc1/C=N\O

- 1: H11-N1-N2-C3 -35°; N1-N2-C3-C4 -23°; S6-C7-C8-N9 3°; C8-N9-O10-H16 -179°, 0.0
- 2: H11-N1-N2-C3 94°; N1-N2-C3-C4 23°; S6-C7-C8-N9 -148°; C8-N9-O10-H16 177°; hydrogen bond N2-H···O10 1.94 Å, 2.3
- 3: H11-N1-N2-C3 -157°; N1-N2-C3-C4 -138°; S6-C7-C8-N9 2°; C8-N9-O10-H16 -180°, 2.8
- 4: H11-N1-N2-C3 -90°; N1-N2-C3-C4 -108°; S6-C7-C8-N9 9°; C8-N9-O10-H16 -179°, 3.5
- 5: H11-N1-N2-C3 -82°; N1-N2-C3-C4 23°; S6-C7-C8-N9 -148°; C8-N9-O10-H16 178°; hydrogen bond N2-H···O10 1.95 Å, 4.1

16
NNc1cnsc1/C=N\O conformer 1, 0.0 kJ/mol
N -0.069 1.629 2.407
N 0.471 1.138 1.196
C -0.076 -0.024 0.653
C -0.780 -1.004 1.397
N -1.184 -2.064 0.721
S -0.737 -1.944 -0.842
C 0.043 -0.422 -0.672
C 0.740 0.320 -1.696
N 0.874 0.033 -2.941
O 0.219 -1.163 -3.240
H -1.069 1.460 2.447
H 0.367 1.134 3.172
H 0.552 1.895 0.539
H -0.996 -0.945 2.453
H 1.244 1.237 -1.417
H 0.399 -1.280 -4.176

16
NNc1cnsc1/C=N\O conformer 2, 2.3 kJ/mol
N -0.731 -2.079 1.007
N 0.020 -0.886 0.855
C -0.657 0.128 0.199
C -2.079 0.216 0.137
N -2.580 1.304 -0.409
S -1.366 2.296 -0.876
C -0.089 1.256 -0.370
C 1.284 1.710 -0.506
N 2.363 1.053 -0.731
O 2.127 -0.324 -0.892
H -0.533 -2.720 0.246
H -0.446 -2.514 1.872
H 0.954 -1.016 0.490
H -2.741 -0.548 0.512
H 1.467 2.776 -0.441
H 3.007 -0.652 -1.092

16
NNc1cnsc1/C=N\O conformer 3, 2.8 kJ/mol
N -0.647 -1.709 1.392
N -1.318 -0.472 1.182
C -0.536 0.523 0.580
C -0.578 1.872 1.012
N 0.140 2.733 0.320
S 0.922 1.958 -0.888
C 0.293 0.396 -0.525
C 0.533 -0.819 -1.276
N 1.267 -0.973 -2.318
O 1.877 0.232 -2.681
H -1.352 -2.430 1.456
H -0.124 -1.692 2.261
H -1.750 -0.114 2.023
H -1.157 2.225 1.856
H 0.049 -1.720 -0.933
H 2.382 -0.009 -3.460

16
NNc1cnsc1/C=N\O conformer 4, 3.5 kJ/mol
N 0.228 -1.577 1.903
N -0.637 -0.455 1.692
C -0.152 0.535 0.814
C 0.300 1.821 1.191
N 0.707 2.606 0.211
S 0.588 1.818 -1.219
C -0.065 0.379 -0.561
C -0.555 -0.780 -1.276
N -0.463 -1.037 -2.529
O 0.236 -0.025 -3.188
H 0.002 -2.279 1.213
H 1.193 -1.302 1.751
H -0.832 -0.058 2.599
H 0.327 2.188 2.209
H -1.101 -1.520 -0.706
H 0.224 -0.314 -4.103